Computed heats of reaction (gas phase, 298.15 K, ±3 kJ/mol)

| reaction | type | heat of reaction (kJ/mol) |
| --- | --- | --- |
| CSCS(=O)(=O)NCCO + C → CCO + CNS(=O)(=O)CSC | exchange of groups with methane | 22.7 |